## Isomers (computed, isolated molecules, 298.15 K, from a machine-learned potential, ±0.2 kcal/mol)

### C10H10ClN7O2

isomer: enthalpy above the lowest of these (kcal/mol)
O=C[C@H](C[C@](Cl)(/C=N/O)n1ccnn1)c1ccnnn1: 0.0
O=C[C@H](C[C@@](Cl)(/C=N/O)n1ccnn1)c1ccnnn1: 0.4
O=C[C@H](C[C@@](Cl)(/C=N\O)n1ccnn1)c1ccnnn1: 3.4
O=C[C@H](C[C@](Cl)(/C=N\O)n1ccnn1)c1ccnnn1: 5.2

### C7H11NO3

C=C[C@H](C)OC/C=C/[N+](=O)[O-]: 0.0
C=C[C@H](C)OC/C=C\[N+](=O)[O-]: 1.8

### C9H14O4

CC(C)(C)[C@H]1COC(=O)[C@@H]1C(=O)O: 0.0
CC(C)(C)[C@H]1COC(=O)[C@H]1C(=O)O: 3.5

### C12H19NO3S

COC(=O)[C@H]1C[C@H]2[C@@H]1SC[C@@H](C(N)=O)C[C@@H]2C: 0.0
COC(=O)[C@H]1C[C@H]2[C@@H]1SC[C@@H](C(N)=O)C[C@H]2C: 1.8
COC(=O)[C@H]1C[C@H]2[C@H]1SC[C@@H](C(N)=O)C[C@@H]2C: 2.8
COC(=O)[C@H]1C[C@H]2[C@H]1SC[C@@H](C(N)=O)C[C@H]2C: 3.8

### C9H18BN5O3

N[C@H](CN[C@@H]1CCCNC1)c1noc(B(O)O)n1: 0.0
N[C@H](CN[C@H]1CCCNC1)c1noc(B(O)O)n1: 0.1

### C9H13NO2

C=C/C=C/CO[C@H](C=C)C(N)=O: 0.0
C=C/C=C\CO[C@H](C=C)C(N)=O: 2.4